Computed isomers (gas phase, 298.15 K):

C10H7N3O2 (±3 kJ/mol):

isomer: ΔH relative to the lowest isomer listed (kJ/mol)
O=[N+]([O-])c1ccc(-c2ccccc2)nn1: 391.3
C#Cn1cc(OC(=O)c2ccc[nH]2)cn1: 302.9
O=C(Oc1cccnc1)c1cccnn1: 157.4
COC(=O)c1ccc2nc(C#N)[nH]c2c1: 0.0

C12H14BN2O7PS (±1.4 kJ/mol):

N#CC[P@@]([C@@H](C(=O)O)S(=O)(=O)c1cccnc1)[C@H]1OC[C@H]1B(O)O: 9.3
N#CC[P@@]([C@@H](C(=O)O)S(=O)(=O)c1cccnc1)[C@H]1OC[C@@H]1B(O)O: 8.1
N#CC[P@@]([C@@H]1OC[C@H]1B(O)O)[C@@H](C(=O)O)S(=O)(=O)c1cccnc1: 3.2
N#CC[P@@]([C@@H]1OC[C@@H]1B(O)O)[C@@H](C(=O)O)S(=O)(=O)c1cccnc1: 0.0

C12H14N2 (±1 kJ/mol):

C=CC(C=C)N/C=C\c1ccncc1: 2.3
C=CC(C=C)N/C=C/c1ccncc1: 0.0

C8H8N4O2 (±3 kJ/mol):

COc1ccc2nncnc2c1NO: 348.2
ONc1c[nH]c(Oc2cncnc2)c1: 318.8
COc1ccccc1Oc1nnn[nH]1: 266.3
NCOc1cc2cc(C=O)nnc2[nH]1: 165.1
CN(c1ncno1)c1ncccc1O: 157.1
Cc1cnc(NC(=O)c2ccon2)[nH]1: 116.4
CC(=O)Nc1[nH]nc2c(O)cncc12: 54.8
CC(=O)Nc1n[nH]c2ccnc(O)c12: 0.0

C8H7N3O4 (±3 kJ/mol):

CC(=O)ONc1cc(O)cc(OC#N)n1: 36.0
NC(=O)c1cccc([N+](=O)[O-])c1C(N)=O: 0.0

C6H16OSi2 (±0.8 kJ/mol):

C[Si](C)(C)C/C(O)=C\[SiH3]: 0.9
C[Si](C)(C)C/C(O)=C/[SiH3]: 0.0

C7H10FNO (±0.8 kJ/mol):

C=C[C@@H](N/C=C/F)C(C)=O: 3.9
C=C[C@@H](N/C=C\F)C(C)=O: 0.0

C7H11N3O2 (±2 kJ/mol):

COC(=O)N1CCN(C#N)CC1: 64.9
COC(=O)c1c[nH]c(N(C)C)n1: 39.0
CC(=O)Oc1nc(N(C)C)c[nH]1: 38.7
CC(=O)Nc1cc(CCO)n[nH]1: 22.4
CN(C)c1ccc(NC(=O)O)[nH]1: 0.0